**Calculated deprotonation enthalpies (isolated molecules, 298.15 K, ±1.8 kJ/mol)**

C#CBC:

ion formed: atom; deprotonation enthalpy (kJ/mol)
- [C-]#CBC: C; 1538.4

C#CBCC#N:

- C#CB[CH-]C#N: C; 1369.7
- [C-]#CBCC#N: C; 1484.7

C#CBCCC=C:

- [C-]#CBCCC=C: C; 1522.7

C#CBCP(C)C:

- [C-]#CBCP(C)C: C; 1522.1